Heats of reaction (calculated, isolated molecules, 298.15 K, machine-learned potential, ±3 kJ/mol)

reaction	type	ΔH (kJ/mol)
C#CC1CN(C(=O)O)CCO1 + CO ⇌ C#CC1CN(C(=O)OC)CCO1 + O	esterification with methanol	-18
C#CC1CN(C(=O)O)CCO1 + C ⇌ C#C + CC1CN(C(=O)O)CCO1	exchange of groups with methane	7
C#CC1CN(C(=O)O)CCO1 + ClCl ⇌ C#CC1CN(C(=O)O)C(Cl)CO1 + Cl	chlorination of a saturated carbon	-128
C#CC1CN(C(=O)O)CCO1 + CN ⇌ C#CC1CN(C(=O)NC)CCO1 + O	condensation of the acid with methylamine	-13